Calculated deprotonation enthalpies (gas phase, 298.15 K, from a machine-learned potential, ±0.5 kcal/mol)

O=S(=O)(NC1CCCC1)C1CCCCN1:

ion formed                    atom  deprotonation enthalpy (kcal/mol)
O=S(=O)([N-]C1CCCC1)C1CCCCN1  N     342.7
O=S(=O)(NC1CCCC1)[C-]1CCCCN1  C     372.9

CC1CCN(F)C(=O)C1:

ion formed            atom  deprotonation enthalpy (kcal/mol)
CC1[CH-]C(=O)N(F)CC1  C     364.5

O=C(Nc1ccco1)NC1CC1:

ion formed              atom  deprotonation enthalpy (kcal/mol)
O=C([N-]c1ccco1)NC1CC1  N     344.5
O=C([N-]C1CC1)Nc1ccco1  N     350.5